Electron affinities of radicals, computed (isolated molecules, 298.15 K, machine-learned potential, ±0.5 kcal/mol)

radical: anion, electron affinity (kcal/mol)
- C=CC[N]C: C=CC[N-]C, 19.1
- CCc1nnc([S])[nH]1: CCc1nnc([S-])[nH]1, 62.3
- CCC1=NN=C(S)[N]1: CCc1nnc(S)[n-]1, 71.7
- C=COC(=O)[CH]CC#N: C=COC(=O)[CH-]CC#N, 59.9
- C=COC(=O)C[CH]C#N: C=COC(=O)C[CH-]C#N, 41.6
- CN(C)CC(=N)[O]: CN(C)CC(=N)[O-], 66.8
- CCC1CCC([O])CC1: CCC1CCC([O-])CC1, 45.3